Bond strengths of COCC=CCN(C)C, computed (isolated molecules, 298.15 K, ±0.5 kcal/mol)

| bond | radicals formed | bond dissociation enthalpy (kcal/mol) |
| --- | --- | --- |
| C-H | COC[C]=CCN(C)C + [H] | 109.8 |
| C-H | COCC=[C]CN(C)C + [H] | 109.6 |
| C-C | [CH2]OC + [CH]=CCN(C)C | 97.6 |
| C-H | [CH2]OCC=CCN(C)C + [H] | 96.0 |
| C-C | [CH]=CCOC + [CH2]N(C)C | 93.4 |
| C-H | [CH2]N(C)CC=CCOC + [H] | 92.7 |
| C-O | [CH3] + CN(C)CC=CC[O] | 83.9 |
| C-H | CO[CH]C=CCN(C)C + [H] | 81.5 |
| C-N | C[N]CC=CCOC + [CH3] | 79.6 |
| C-H | COCC=C[CH]N(C)C + [H] | 79.3 |
| C-O | C[O] + [CH2]C=CCN(C)C | 70.6 |
| C-N | [CH2]C=CCOC + C[N]C | 65.4 |